**Bond dissociation enthalpy by substituent (calculated, isolated molecules, 298.15 K, from a machine-learned potential, ±0.6 kcal/mol)**

substituent,molecule,product,bond dissociation enthalpy (kcal/mol)
acetoxy,CCc1cccc(C(=O)OCOC(C)=O)c1,CCc1c[c]ccc1 + CC(=O)OCO[C]=O,108.2
methoxycarbonyl,CCc1cccc(C(=O)OCC(=O)OC)c1,CCc1c[c]ccc1 + COC(=O)CO[C]=O,109.1
bromo,CCc1cccc(C(=O)OCBr)c1,CCc1c[c]ccc1 + O=[C]OCBr,109.0
cyano,CCc1cccc(C(=O)OCC#N)c1,CCc1c[c]ccc1 + N#CCO[C]=O,110.1
acetyl,CCc1cccc(C(=O)OCC(C)=O)c1,CCc1c[c]ccc1 + CC(=O)CO[C]=O,109.2
cyclopropyl,CCc1cccc(C(=O)OCC2CC2)c1,CCc1c[c]ccc1 + O=[C]OCC1CC1,107.3
acetamido,CCc1cccc(C(=O)OCNC(C)=O)c1,CCc1c[c]ccc1 + CC(=O)NCO[C]=O,108.7
formyl,CCc1cccc(C(=O)OCC=O)c1,CCc1c[c]ccc1 + O=[C]OCC=O,109.4
methylsulfonyl,CCc1cccc(C(=O)OCS(C)(=O)=O)c1,CCc1c[c]ccc1 + CS(=O)(=O)CO[C]=O,109.8
fluoro,CCc1cccc(C(=O)OCF)c1,CCc1c[c]ccc1 + O=[C]OCF,107.9
isopropyl,CCc1cccc(C(=O)OCC(C)C)c1,CCc1c[c]ccc1 + CC(C)CO[C]=O,107.4
carbamoyl,CCc1cccc(C(=O)OCC(N)=O)c1,CCc1c[c]ccc1 + NC(=O)CO[C]=O,108.2
H,CCc1cccc(C(=O)OC)c1,CCc1c[c]ccc1 + CO[C]=O,107.8
carboxy,CCc1cccc(C(=O)OCC(=O)O)c1,CCc1c[c]ccc1 + O=[C]OCC(=O)O,109.3
ethynyl,C#CCOC(=O)c1cccc(CC)c1,C#CCO[C]=O + CCc1c[c]ccc1,108.4
trifluoromethyl,CCc1cccc(C(=O)OCC(F)(F)F)c1,CCc1c[c]ccc1 + O=[C]OCC(F)(F)F,109.7
methyl,CCOC(=O)c1cccc(CC)c1,CCO[C]=O + CCc1c[c]ccc1,107.4
phenyl,CCc1cccc(C(=O)OCc2ccccc2)c1,CCc1c[c]ccc1 + O=[C]OCc1ccccc1,107.4
hydroxy,CCc1cccc(C(=O)OCO)c1,CCc1c[c]ccc1 + O=[C]OCO,108.8
tert-butyl,CCc1cccc(C(=O)OCC(C)(C)C)c1,CCc1c[c]ccc1 + CC(C)(C)CO[C]=O,107.6

substituent,molecule,product,bond dissociation enthalpy (kcal/mol)
carbamoyl,COC(O)C(=O)CC(N)=O,COC(O)[C]=O + [CH2]C(N)=O,84.8
hydroxy,COC(O)C(=O)CO,COC(O)[C]=O + [CH2]O,85.6
isopropyl,COC(O)C(=O)CC(C)C,COC(O)[C]=O + [CH2]C(C)C,88.9
dihydroxyboryl,COC(O)C(=O)CB(O)O,COC(O)[C]=O + [CH2]B(O)O,89.2
2-thienyl,COC(O)C(=O)Cc1cccs1,COC(O)[C]=O + [CH2]c1cccs1,73.6
H,COC(O)C(C)=O,COC(O)[C]=O + [CH3],89.3
tert-butyl,COC(O)C(=O)CC(C)(C)C,COC(O)[C]=O + [CH2]C(C)(C)C,88.3